Computed forces (kcal/mol/Å, ±0.2) and positions (Å), a distorted molecule. Atoms in the order of the SMILES, hydrogens last

Cc1ccc(C[C@H](Br)P(C)C)cc1

Energy above the relaxed shape: 72.8 kcal/mol

29
forces, positions
C 18.3 59.3 80.5 -2.698 -3.165 0.774
C -5.7 -95.7 167.6 -1.984 -1.703 0.506
C -67.5 -70.7 -101.9 -2.080 -1.130 -0.674
C 51.9 116.7 -6.4 -1.700 0.112 -0.862
C -17.3 11.3 -64.6 -1.045 0.811 0.200
C -19.5 24.5 -89.4 -0.454 2.139 -0.020
C -40.7 -44.3 -8.5 0.986 2.173 -0.621
Br 5.6 -1.6 -2.2 0.828 1.898 -2.575
P 10.4 24.6 26.8 2.109 1.038 0.272
C 60.5 -1.1 160.0 3.645 1.553 -0.515
C 40.4 53.5 -82.8 1.942 -0.631 -0.331
C -8.4 -106.0 79.1 -0.957 0.265 1.400
C -43.5 32.8 -159.2 -1.359 -1.076 1.693
H -32.9 20.0 -26.3 -2.020 -3.707 1.550
H -8.4 -31.6 -46.3 -2.606 -3.690 -0.105
H 60.3 -1.6 -26.2 -3.815 -3.089 1.198
H 24.6 36.2 34.4 -2.611 -1.774 -1.505
H -3.4 -23.2 3.0 -1.791 0.748 -1.757
H 31.7 -18.3 25.2 -1.172 2.737 -0.719
H 0.6 29.2 56.6 -0.380 2.673 0.849
H 11.3 28.3 5.0 1.394 3.139 -0.556
H -37.4 29.3 -6.3 4.534 0.877 -0.154
H -5.5 -11.2 7.7 3.926 2.601 -0.307
H -6.1 -18.8 -167.7 3.673 1.465 -1.458
H -91.6 -44.5 35.4 1.074 -1.006 -0.053
H 40.4 -27.7 24.5 2.734 -1.205 -0.014
H 0.1 3.7 6.4 1.963 -0.677 -1.436
H 27.8 46.8 27.0 -0.567 0.637 2.279
H 4.1 -19.9 48.7 -1.289 -1.578 2.581